## Calculated molecules in contact (gas phase, best geometry found, against the relaxed molecules far apart, from a machine-learned potential, ±0.4 kJ/mol)

pair: binding energy (kJ/mol) | closest contact
CNC(=O)CO with F: 50.5 | O···H 1.61 Å
CC[C@@H]([SiH3])Br with c1ccsc1: 21.7 | H···C 2.64 Å
CN(C[SiH3])N=O with c1ccccc1: 18.1 | H···H 2.69 Å
FCCCBr with c1ccoc1: 14.7 | H···O 2.56 Å
C with COC=O: 5.4 | H···H 2.69 Å
C[S@@](=O)C1=CC1 with C=C: 9.5 | O···H 2.42 Å

15
CNC(=O)CO and F, binding energy 50.5 kJ/mol
C 0.865 1.324 1.709
N -0.082 0.471 1.022
C 0.123 0.059 -0.229
O 1.133 0.346 -0.874
C -0.980 -0.784 -0.838
O -2.021 -1.065 0.082
H 0.682 1.266 2.777
H 1.874 0.985 1.493
H 0.774 2.359 1.383
H -0.963 0.221 1.436
H -0.528 -1.685 -1.250
H -1.394 -0.221 -1.673
H -1.947 -1.978 0.359
F 1.204 -0.907 -3.094
H 1.258 -0.389 -2.302

23
CC[C@@H]([SiH3])Br and c1ccsc1, binding energy 21.7 kJ/mol
C -0.633 0.398 2.676
C -0.923 -0.780 1.758
C -1.062 -0.396 0.293
Si -1.294 -1.846 -0.875
Br -2.627 0.770 0.019
H -1.442 1.125 2.640
H -0.518 0.066 3.707
H 0.287 0.899 2.373
H -0.096 -1.496 1.815
H -1.821 -1.307 2.083
H -0.224 0.226 -0.019
H -1.433 -1.379 -2.265
H -0.117 -2.738 -0.770
H -2.500 -2.593 -0.468
C 1.145 0.820 -2.310
C 1.225 1.931 -1.425
C 2.006 1.671 -0.334
S 2.643 0.084 -0.378
C 1.867 -0.252 -1.866
H 0.576 0.815 -3.226
H 0.722 2.872 -1.586
H 2.238 2.327 0.488
H 1.983 -1.216 -2.332